Computed geometry of NC[C@@H]1CCC[C@@H](F)O1, C6H12FNO (gas phase, Å, at the energy minimum)

Rotational constants (GHz): 2.613, 1.241, 0.968

21
NC[C@@H]1CCC[C@@H](F)O1 C6H12FNO
C -0.0267 -1.2962 1.7213
O 1.0967 0.2590 0.2426
C 1.2092 -0.9325 0.9281
H -2.1640 -1.3984 1.4480
H 0.1163 -2.2841 2.1569
H -0.1099 -0.5771 2.5384
C 0.0330 1.7222 -1.2662
F 1.4631 -1.9625 0.0226
C -1.3261 0.1095 0.1353
N 1.2386 1.9963 -2.0319
H 2.0470 1.8086 -1.4530
H 0.0715 -0.4195 -1.4087
H 1.3004 1.3652 -2.8203
H -0.8331 1.8485 -1.9174
H 2.0960 -0.8423 1.5517
C -0.0399 0.3461 -0.6326
H -1.4530 0.9134 0.8656
C -1.2710 -1.2383 0.8449
H -1.2315 -2.0388 0.1039
H -0.0479 2.4677 -0.4729
H -2.1688 0.1532 -0.5562